Bond dissociation enthalpy by substituent (computed, isolated molecules, 298.15 K, ±0.03 eV)

substituent	molecule	product	bond dissociation enthalpy (eV)
benzyl	CN(C)CN(C)C(=O)CCc1ccccc1	CN(C)CN(C)C(=O)[CH]Cc1ccccc1 + [H]	4.116
nitro	CN(C)CN(C)C(=O)C[N+](=O)[O-]	CN(C)CN(C)C(=O)[CH][N+](=O)[O-] + [H]	4.284
mercapto	CN(C)CN(C)C(=O)CS	CN(C)CN(C)C(=O)[CH]S + [H]	3.679
bromo	CN(C)CN(C)C(=O)CBr	CN(C)CN(C)C(=O)[CH]Br + [H]	4.134
dimethylamino	CN(C)CC(=O)N(C)CN(C)C	CN(C)[CH]C(=O)N(C)CN(C)C + [H]	3.623
acetoxy	CC(=O)OCC(=O)N(C)CN(C)C	CC(=O)O[CH]C(=O)N(C)CN(C)C + [H]	4.092
aminomethyl	CN(C)CN(C)C(=O)CCN	CN(C)CN(C)C(=O)[CH]CN + [H]	4.187
amino	CN(C)CN(C)C(=O)CN	CN(C)CN(C)C(=O)[CH]N + [H]	3.506
phenyl	CN(C)CN(C)C(=O)Cc1ccccc1	CN(C)CN(C)C(=O)[CH]c1ccccc1 + [H]	3.753
formyl	CN(C)CN(C)C(=O)CC=O	CN(C)CN(C)C(=O)[CH]C=O + [H]	3.949
cyclopropyl	CN(C)CN(C)C(=O)CC1CC1	CN(C)CN(C)C(=O)[CH]C1CC1 + [H]	3.943
methylthio	CSCC(=O)N(C)CN(C)C	CS[CH]C(=O)N(C)CN(C)C + [H]	3.809
cyano	CN(C)CN(C)C(=O)CC#N	CN(C)CN(C)C(=O)[CH]C#N + [H]	4.007
hydroxy	CN(C)CN(C)C(=O)CO	CN(C)CN(C)C(=O)[CH]O + [H]	3.685
fluoro	CN(C)CN(C)C(=O)CF	CN(C)CN(C)C(=O)[CH]F + [H]	4.115
isopropyl	CC(C)CC(=O)N(C)CN(C)C	CC(C)[CH]C(=O)N(C)CN(C)C + [H]	4.100
methyl	CCC(=O)N(C)CN(C)C	C[CH]C(=O)N(C)CN(C)C + [H]	4.073
H	CC(=O)N(C)CN(C)C	[CH2]C(=O)N(C)CN(C)C + [H]	4.276
hydroxymethyl	CN(C)CN(C)C(=O)CCO	CN(C)CN(C)C(=O)[CH]CO + [H]	4.187
tert-butyl	CN(C)CN(C)C(=O)CC(C)(C)C	CN(C)CN(C)C(=O)[CH]C(C)(C)C + [H]	4.110
methylsulfonyl	CN(C)CN(C)C(=O)CS(C)(=O)=O	CN(C)CN(C)C(=O)[CH]S(C)(=O)=O + [H]	4.422
carbamoyl	CN(C)CN(C)C(=O)CC(N)=O	CN(C)CN(C)C(=O)[CH]C(N)=O + [H]	4.043
ethyl	CCCC(=O)N(C)CN(C)C	CC[CH]C(=O)N(C)CN(C)C + [H]	4.102
acetamido	CC(=O)NCC(=O)N(C)CN(C)C	CC(=O)N[CH]C(=O)N(C)CN(C)C + [H]	3.673
ethynyl	C#CCC(=O)N(C)CN(C)C	C#C[CH]C(=O)N(C)CN(C)C + [H]	3.794
methoxy	COCC(=O)N(C)CN(C)C	CO[CH]C(=O)N(C)CN(C)C + [H]	3.898
chloro	CN(C)CN(C)C(=O)CCl	CN(C)CN(C)C(=O)[CH]Cl + [H]	4.042
methoxycarbonyl	COC(=O)CC(=O)N(C)CN(C)C	COC(=O)[CH]C(=O)N(C)CN(C)C + [H]	4.125
acetyl	CC(=O)CC(=O)N(C)CN(C)C	CC(=O)[CH]C(=O)N(C)CN(C)C + [H]	4.056
vinyl	C=CCC(=O)N(C)CN(C)C	C=C[CH]C(=O)N(C)CN(C)C + [H]	3.550
carboxy	CN(C)CN(C)C(=O)CC(=O)O	CN(C)CN(C)C(=O)[CH]C(=O)O + [H]	4.028
trifluoromethyl	CN(C)CN(C)C(=O)CC(F)(F)F	CN(C)CN(C)C(=O)[CH]C(F)(F)F + [H]	4.337